Calculated geometry and vibrations (gas phase, Å, at the energy minimum)

C=C[C@H](N/C=C\[Si](C)(C)C)SC, C9H19NSSi

Frequencies (harmonic, cm-1): 26, 35, 61, 68, 92, 103, 137, 147, 154, 165, 169, 175, 197, 208, 217, 224, 266, 295, 333, 380, 406, 518, 552, 611, 614, 674, 678, 694, 699, 713, 721, 741, 770, 788, 845, 860, 862, 878, 934, 952, 979, 980, 1001, 1019, 1036, 1105, 1193, 1218, 1282, 1288, 1289, 1296, 1316, 1332, 1351, 1403, 1450, 1457, 1459, 1460, 1463, 1470, 1473, 1476, 1484, 1494, 1654, 1689, 3021, 3024, 3027, 3028, 3046, 3097, 3103, 3108, 3111, 3112, 3112, 3135, 3137, 3152, 3153, 3156, 3166, 3247, 3575
Zero-point energy: 163.8 kcal/mol
Entropy at 298.15 K (vibrations below 60 cm^-1 counted as 60): 564.6 J/(mol K)
Rotational constants (GHz): 1.108, 0.362, 0.319

31
C9H19NSSi
H -3.8091 -1.4493 2.1036
C 1.7637 -2.0825 -0.0220
C 1.1779 0.7080 1.1020
H 2.0365 -2.4581 0.9650
H 0.7024 -2.2905 -0.1691
H -3.6973 2.1072 -0.5861
H 0.6739 0.1266 -2.1648
C -1.7132 2.3608 -1.2240
H -2.3150 -2.0940 1.3723
C -3.3667 -1.8755 1.2057
H 4.5717 -0.4865 -0.5763
H 4.2400 -0.3078 1.1466
H -1.9398 3.2075 -1.8550
C 1.7183 0.3053 -1.9010
C -2.6735 1.7566 -0.5279
H 4.1960 1.1029 0.0900
C 3.9552 0.0408 0.1528
H -0.7498 -0.2912 -0.4227
H 2.3205 -2.6536 -0.7673
H 1.7258 1.2643 1.8549
S -3.5482 -0.7540 -0.1910
H -3.8919 -2.7919 0.9486
N -1.0870 0.0988 0.4448
H -0.6828 2.0377 -1.1708
H -0.6263 1.3511 2.0148
Si 2.1386 -0.2531 -0.1598
C -2.4452 0.5745 0.3746
C -0.1624 0.7691 1.2245
H 1.9110 1.3719 -2.0244
H 2.3288 -0.2323 -2.6293
H -2.7521 0.8370 1.3913

C1CC[C@H]2NC[C@@H]3SCCC[C@H]3[C@@H]2C1, C12H21NS

Frequencies (harmonic, cm-1): 67, 76, 134, 168, 198, 244, 270, 292, 309, 334, 354, 383, 394, 409, 431, 474, 485, 531, 558, 595, 702, 776, 797, 811, 832, 864, 868, 876, 900, 910, 934, 947, 972, 1008, 1041, 1057, 1066, 1071, 1085, 1096, 1111, 1122, 1129, 1137, 1150, 1187, 1193, 1196, 1226, 1229, 1243, 1265, 1282, 1294, 1312, 1321, 1324, 1332, 1352, 1356, 1368, 1376, 1378, 1384, 1386, 1389, 1393, 1402, 1405, 1471, 1484, 1487, 1489, 1491, 1494, 1496, 1498, 1508, 2963, 2982, 2989, 2998, 3006, 3007, 3011, 3019, 3024, 3027, 3029, 3036, 3074, 3075, 3078, 3081, 3085, 3090, 3098, 3105, 3490
Zero-point energy: 200.5 kcal/mol
Entropy at 298.15 K (vibrations below 60 cm^-1 counted as 60): 455.5 J/(mol K)
Rotational constants (GHz): 1.228, 0.404, 0.318

35
C12H21NS
C 2.9397 -0.4699 2.5633
H -0.1449 1.0777 2.3514
C 1.4208 -1.7346 -1.0407
H -3.3979 1.0396 -2.8240
C -0.4216 0.3882 -0.3041
H -3.4121 -0.2971 -1.6876
C 0.4512 -0.2710 0.7765
H 1.0335 -0.7715 3.4855
H -2.1077 2.4185 -1.2293
H 3.4988 -0.9303 3.3768
C -2.8239 0.5594 -2.0305
H -0.9285 0.9066 -2.9881
H 1.3232 1.5447 1.5145
C 0.7774 0.6863 1.9234
H -2.3072 0.0267 0.6561
C -2.6137 1.5185 -0.8668
C 1.7303 -0.8165 0.1383
H 2.3475 -2.0682 -1.5079
H -1.2079 -1.4424 -1.0801
N 0.5772 -1.1117 -2.0469
C -0.6530 -0.5799 -1.4739
H 3.5469 0.3415 2.1562
H 0.9037 -2.6244 -0.6698
H 2.3294 0.0277 -0.2240
H -1.6308 -0.6596 -3.3734
C 1.5968 0.0529 3.0432
H 1.7637 0.7930 3.8299
S 2.7518 -1.7516 1.3069
H -3.5737 1.8385 -0.4586
C -1.7674 0.8803 0.2302
H 1.0850 -0.3570 -2.4962
H 0.1280 1.2541 -0.7031
H -0.1024 -1.1278 1.1831
C -1.4889 0.0626 -2.5690
H -1.6230 1.5967 1.0386

COC(=O)[C@H](COC(=O)c1nnn[nH]1)[C@H](O)C(C)C, C10H16N4O5

Frequencies (harmonic, cm-1): 17, 31, 45, 56, 57, 94, 96, 120, 128, 153, 168, 183, 199, 216, 227, 247, 269, 289, 310, 343, 367, 378, 387, 452, 470, 492, 521, 565, 604, 633, 682, 741, 748, 801, 810, 817, 851, 889, 920, 937, 973, 976, 996, 1008, 1016, 1064, 1070, 1084, 1097, 1106, 1124, 1161, 1174, 1184, 1203, 1211, 1232, 1238, 1255, 1274, 1301, 1314, 1324, 1362, 1378, 1404, 1406, 1415, 1423, 1428, 1455, 1466, 1480, 1496, 1496, 1497, 1501, 1506, 1514, 1523, 1580, 1772, 1781, 3021, 3027, 3031, 3039, 3068, 3099, 3102, 3105, 3107, 3116, 3139, 3155, 3172, 3185, 3653, 3740
Zero-point energy: 176.3 kcal/mol
Entropy at 298.15 K (vibrations below 60 cm^-1 counted as 60): 600.8 J/(mol K)
Rotational constants (GHz): 0.836, 0.187, 0.179

35
C10H16N4O5
C -0.2360 -1.3894 1.5807
H -1.3224 -2.0155 3.9688
O 0.7325 -0.9792 -2.0243
C -0.7583 0.6094 0.1637
C 1.2158 0.1256 3.0002
H -0.9242 0.1858 2.8403
H -2.1246 -1.2628 1.2446
H -0.4043 -0.9012 4.9912
H 0.4586 -2.4699 -0.6989
C -0.0081 -1.5109 -0.9032
C -0.9223 2.8152 -0.5659
C -0.1350 -0.5717 2.8708
H 2.0313 -0.5964 2.9176
H 0.4215 -2.2157 4.1552
C 0.1319 -0.6017 0.3135
N 0.4212 1.1394 -4.8782
O -1.9379 0.6219 0.4294
O -0.0963 1.6693 -0.3066
N 1.3911 1.4425 -5.7424
H -1.4066 3.1435 0.3492
H 0.4694 -2.2233 1.6539
N 2.1911 0.1142 -4.1995
H -1.0462 -1.6570 -1.1853
H 1.1691 -0.2748 0.3643
N 2.4506 0.8231 -5.3269
O -1.5126 -1.9857 1.4335
H 1.2986 0.6031 3.9757
C 0.0734 -0.1716 -2.8342
C 0.9214 0.3254 -3.9389
C -0.3815 -1.4804 4.0689
H 1.3658 0.8954 2.2438
O -1.0836 0.1619 -2.7407
H -0.2502 3.5774 -0.9414
H -1.6779 2.5595 -1.3041
H -0.5152 1.4944 -4.9749